Acidities (calculated, gas phase, 298.15 K, ±2 kJ/mol):

**O=C(Nc1cccnc1)c1scc2ccccc12**

ion formed: atom; deprotonation enthalpy (kJ/mol)
- O=C([N-]c1cccnc1)c1scc2ccccc12: N; 1393

**CC(C)c1ccc2cc[nH]c2c1**

- CC(C)c1ccc2cc[n-]c2c1: N; 1463

**CN(C)c1cc(Br)[nH]n1**

- CN(C)c1cc(Br)[n-]n1: N; 1438

**COC(C)(O)c1ccc(F)cc1**

- COC(C)([O-])c1ccc(F)cc1: O; 1488

**CN=C(CCCO)OC**

- CN=C(CCC[O-])OC: O; 1546

**CS(=O)(=O)CC(=O)c1cccc(C#N)c1**

- CS(=O)(=O)[CH-]C(=O)c1cccc(C#N)c1: C; 1373
- [CH2-]S(=O)(=O)CC(=O)c1cccc(C#N)c1: C; 1475

**N#Cc1cc(C=O)n[nH]1**

- N#Cc1cc(C=O)n[n-]1: N; 1343

**COc1cccc(S(=O)(=O)NCCO)c1**

- COc1cccc(S(=O)(=O)[N-]CCO)c1: N; 1407

**CN(C)C=CC[N+](=O)[O-]**

- CN(C)C=C[CH-][N+](=O)[O-]: C; 1462